Deprotonation enthalpies (computed, gas phase, 298.15 K, ±0.02 eV):

c1sc2c(c1Cn1cnnn1)SCCCN2:

ion formed: atom; deprotonation enthalpy (eV)
c1sc2c(c1Cn1cnnn1)SCCC[N-]2: N; 14.939

OCCc1cccs1 (2-(2-hydroxyethyl)thiophene):

[O-]CCc1cccs1: O; 16.082